Computed bonds broken and formed (gas phase, 298.15 K, bond dissociation enthalpies in kcal/mol, machine-learned potential, ±0.6 kcal/mol)

CC(=O)OC(Br)NC(=O)c1ccccc1 + C -> COC(C)=O + O=C(NCBr)c1ccccc1
Broken: O-C in CC(=O)OC(Br)NC(=O)c1ccccc1 84.9, C-H in C 104.7
Formed: O-C in COC(C)=O 87.2, C-H in O=C(NCBr)c1ccccc1 95.4
ΔH = 189.6 - 182.6 = 7.0 kcal/mol

CC(=O)OC(NC(=O)c1ccccc1)OC(C)=O + F -> CC(=O)F + CC(=O)OC(O)NC(=O)c1ccccc1
Broken: C-O in CC(=O)OC(NC(=O)c1ccccc1)OC(C)=O 98.5, F-H in F 136.3
Formed: C-F in CC(=O)F 121.7, O-H in CC(=O)OC(O)NC(=O)c1ccccc1 110.8
ΔH = 234.8 - 232.5 = 2.3 kcal/mol

CC(=O)OC(O)NC(=O)c1ccccc1 + [H][H] -> O=C(NCO)c1ccccc1 + CC(=O)O
Broken: C-O in CC(=O)OC(O)NC(=O)c1ccccc1 88.5, H-H in [H][H] 104.1
Formed: C-H in O=C(NCO)c1ccccc1 92.7, O-H in CC(=O)O 109.3
ΔH = 192.6 - 202.0 = -9.4 kcal/mol